Calculated conformers (gas phase, atoms numbered as in the SMILES, hydrogens last, machine-learned potential, ±0.4 kJ/mol)

CC(=O)O[C@H]1C[C@H](C=O)C(=O)O1:

conformer: shape, relative energy (kJ/mol)
1: C1-C2-O4-C5 176°; C2-O4-C5-C6 163°; C6-C7-C8-O9 9°, 0.0
2: C1-C2-O4-C5 -175°; C2-O4-C5-C6 -57°; C6-C7-C8-O9 7°, 1.1
3: C1-C2-O4-C5 178°; C2-O4-C5-C6 86°; C6-C7-C8-O9 10°, 2.6
4: C1-C2-O4-C5 177°; C2-O4-C5-C6 161°; C6-C7-C8-O9 2°, 5.7

CC(=O)O[C@H]1C[C@@H](C=O)C(=O)O1:

1: C1-C2-O4-C5 -174°; C2-O4-C5-C6 76°; C6-C7-C8-O9 -10°, 0.0
2: C1-C2-O4-C5 -177°; C2-O4-C5-C6 -61°; C6-C7-C8-O9 -31°, 1.7
3: C1-C2-O4-C5 177°; C2-O4-C5-C6 161°; C6-C7-C8-O9 -10°, 6.5

CC(=O)O[C@H]1C[C@H](F)C(=O)O1:

1: C1-C2-O4-C5 176°; C2-O4-C5-C6 162°, 0.0
2: C1-C2-O4-C5 -177°; C2-O4-C5-C6 -57°, 0.9
3: C1-C2-O4-C5 177°; C2-O4-C5-C6 86°, 2.2
4: C1-C2-O4-C5 177°; C2-O4-C5-C6 162°, 5.4
5: C1-C2-O4-C5 177°; C2-O4-C5-C6 81°, 9.0

CC(=O)O[C@H]1C[C@@H](F)C(=O)O1:

1: C1-C2-O4-C5 180°; C2-O4-C5-C6 80°, 0.0
2: C1-C2-O4-C5 176°; C2-O4-C5-C6 162°, 1.1
3: C1-C2-O4-C5 177°; C2-O4-C5-C6 83°, 4.7
4: C1-C2-O4-C5 -175°; C2-O4-C5-C6 -60°, 9.2
5: C1-C2-O4-C5 -4°; C2-O4-C5-C6 172°, 25.1